**Bonds broken and formed, calculated (isolated molecules, 298.15 K, bond dissociation enthalpies in kcal/mol, from a machine-learned potential, ±0.5 kcal/mol)**

COc1cccc(NCCl)c1 + hydrogen ([H][H]) → hydrogen chloride (Cl) + CNc1cccc(OC)c1: ΔH -11.9 kcal/mol
  broken: Cl-C in COc1cccc(NCCl)c1 78.5, H-H in hydrogen ([H][H]) 104.1
  formed: Cl-H in hydrogen chloride (Cl) 103.0, C-H in CNc1cccc(OC)c1 91.5